Electron affinities of radicals (calculated, gas phase, 298.15 K, from a machine-learned potential, ±0.02 eV)

radical: anion; electron affinity (eV)
CCCOC(=O)[C](N)N: CCCOC(=O)[C-](N)N; 0.698
C[N]C1CCCOC1: C[N-]C1CCCOC1; 0.902
CCCOC(=O)C([NH])N: CCCOC(=O)C([NH-])N; 1.591
NC(=O)[CH]CC=O: NC(=O)[CH-]CC=O; 1.933
O=CCC=CC(=O)[CH]O: O=CCC=CC(=O)[CH-]O; 2.031
NC(=O)C[CH]C=O: NC(=O)C[CH-]C=O; 2.459
[O]CC(=O)C=CCC=O: O=CCC=CC(=O)C[O-]; 2.645
O=C[CH]C=CC(=O)CO: O=C[CH-]C=CC(=O)CO; 2.882
[NH]C(=O)CCC=O: [NH-]C(=O)CCC=O; 3.089